Computed proton affinities (gas phase, 298.15 K, ±2 kJ/mol)

**CSCNS(=O)(=O)C[N+](=O)[O-]**

| ion formed | atom | proton affinity (kJ/mol) |
| --- | --- | --- |
| C[SH+]CNS(=O)(=O)C[N+](=O)[O-] | S | 805.7 |
| CSCNS(=O)(=[OH+])C[N+](=O)[O-] | O | 768.5 |

**O=C(Nc1c[nH]cn1)C1CNCC2Cc3nncnc3CCC21**

| ion formed | atom | proton affinity (kJ/mol) |
| --- | --- | --- |
| O=C(Nc1c[nH]cn1)C1C[NH2+]CC2Cc3nncnc3CCC21 | N | 957.3 |
| O=C(Nc1c[nH]c[nH+]1)C1CNCC2Cc3nncnc3CCC21 | N | 943.0 |
| [OH+]=C(Nc1c[nH]cn1)C1CNCC2Cc3nncnc3CCC21 | O | 940.2 |
| O=C(Nc1c[nH]cn1)C1CNCC2Cc3n[nH+]cnc3CCC21 | N | 932.1 |
| O=C(Nc1c[nH]cn1)C1CNCC2Cc3[nH+]ncnc3CCC21 | N | 928.8 |
| O=C(Nc1c[nH]cn1)C1CNCC2Cc3nnc[nH+]c3CCC21 | N | 894.5 |

**CC(=O)C(C)=C=O**

| ion formed | atom | proton affinity (kJ/mol) |
| --- | --- | --- |
| CC(=[OH+])C(C)=C=O | O | 868.1 |
| CC(=O)C(C)=C=[OH+] | O | 661.8 |

**NN1CCC(CO)CC1**

| ion formed | atom | proton affinity (kJ/mol) |
| --- | --- | --- |
| N[NH+]1CCC(CO)CC1 | N | 964.5 |

**CC(C)c1cccc(CCS)c1**

| ion formed | atom | proton affinity (kJ/mol) |
| --- | --- | --- |
| CC(C)c1cccc(CC[SH2+])c1 | S | 826.3 |

**c1csc(N2CC2)c1**

| ion formed | atom | proton affinity (kJ/mol) |
| --- | --- | --- |
| c1csc([NH+]2CC2)c1 | N | 918.6 |

**C=CC(SC=CBr)C(F)F**

| ion formed | atom | proton affinity (kJ/mol) |
| --- | --- | --- |
| C=CC([SH+]C=CBr)C(F)F | S | 805.7 |

**CCCC(=O)OC(C)C**

| ion formed | atom | proton affinity (kJ/mol) |
| --- | --- | --- |
| CCCC(=[OH+])OC(C)C | O | 855.2 |
| CCCC(=O)[OH+]C(C)C | O | 779.2 |

**CC(C)(C)c1cccc(OCC(F)(F)F)c1**

| ion formed | atom | proton affinity (kJ/mol) |
| --- | --- | --- |
| CC(C)(C)c1cccc([OH+]CC(F)(F)F)c1 | O | 760.3 |

**CN(C)CC(=O)N(C)CC#N**

| ion formed | atom | proton affinity (kJ/mol) |
| --- | --- | --- |
| CN(CC#N)C(=O)C[NH+](C)C | N | 959.9 |

**CCCOCC=O**

| ion formed | atom | proton affinity (kJ/mol) |
| --- | --- | --- |
| CCC[OH+]CC=O | O | 826.6 |
| CCCOCC=[OH+] | O | 815.3 |